# Enthalpies of homolysis (computed, isolated molecules, 298.15 K, ±0.5 kcal/mol)

## CC(CC(F)(F)F)[N+](=O)[O-]

bond: radicals formed, enthalpy of homolysis (kcal/mol)
- C-F: CC(C[C](F)F)[N+](=O)[O-] + [F] (fluorine atom), 126.8
- C-H: CC([CH]C(F)(F)F)[N+](=O)[O-] + [H] (hydrogen atom), 103.5
- C-H: [CH2]C(CC(F)(F)F)[N+](=O)[O-] + [H] (hydrogen atom), 103.4
- C-C: [CH2]C(C)[N+](=O)[O-] + F[C](F)F, 99.7
- C-H: C[C](CC(F)(F)F)[N+](=O)[O-] + [H] (hydrogen atom), 94.4
- C-C: [CH3] (methyl radical) + O=[N+]([O-])[CH]CC(F)(F)F, 88.9
- C-C: C[CH][N+](=O)[O-] + [CH2]C(F)(F)F, 87.0
- C-N: C[CH]CC(F)(F)F + O=[N+][O-], 59.6

## CSc1c[nH]c([N+](=O)[O-])n1

- C-H: CSc1[c][nH]c([N+](=O)[O-])n1 + [H] (hydrogen atom), 121.7
- C-H: [CH2]Sc1c[nH]c([N+](=O)[O-])n1 + [H] (hydrogen atom), 95.1
- C-S: C[S] + O=[N+]([O-])c1n[c]c[nH]1, 92.0
- N-H: CSC1=C[N]C([N+](=O)[O-])=N1 + [H] (hydrogen atom), 88.3
- C-N: CSc1c[nH][c]n1 + O=[N+][O-], 73.1
- C-S: [CH3] (methyl radical) + O=[N+]([O-])c1nc([S])c[nH]1, 67.7